## Geometry (calculated, gas phase, Å, at the energy minimum)

### CC(C)(C)[N@@]1C[C@@H]1[SiH3], C6H15NSi

Rotational constants (GHz): 2.989, 1.006, 0.937

23
CC(C)(C)[N@@]1C[C@@H]1[SiH3] C6H15NSi
C -1.04 1.22 1.08
Si 1.06 -2.91 0.07
C 1.62 -0.12 0.77
H -1.97 -0.71 -0.64
C -0.48 0.81 -0.29
H 2.22 -2.76 -0.82
H 1.52 0.61 1.56
H -0.09 -3.46 -0.68
H -0.28 1.65 1.73
H 2.64 -0.29 0.44
C 0.09 2.04 -0.99
H -1.20 -0.09 -2.10
H -0.69 2.79 -1.14
H 1.40 -3.85 1.16
H 0.89 2.48 -0.39
H -0.12 -1.17 1.55
H -2.42 0.88 -1.25
H -1.80 1.98 0.93
N 0.62 -0.18 -0.26
H -1.51 0.38 1.59
H 0.50 1.76 -1.96
C 0.63 -1.24 0.76
C -1.59 0.19 -1.12

### CC(C)(C)[N@@]1C[C@H]1[SiH3], C6H15NSi

Rotational constants (GHz): 2.650, 1.195, 1.061

23
CC(C)(C)[N@@]1C[C@H]1[SiH3] C6H15NSi
H 2.29 0.49 0.75
C 0.53 0.60 -0.47
H 0.05 -2.11 -0.53
H -0.55 1.96 0.82
H 1.69 -0.34 -2.03
C -1.61 -0.77 0.05
H 0.84 0.04 1.62
C -0.77 -1.53 -0.94
H 0.82 1.12 -2.54
H -1.38 0.15 2.68
H -2.76 -1.77 2.26
H -0.42 2.49 -0.87
H -1.22 -1.94 -1.83
H -2.64 -0.62 -0.25
H 2.29 1.25 -1.55
N -0.70 -0.09 -0.87
C 1.39 0.66 -1.73
H 1.58 -1.08 0.46
C 1.34 -0.04 0.66
Si -1.49 -1.10 1.89
H -0.37 -1.98 2.24
H 0.98 2.60 0.22
C 0.11 2.01 -0.05

### OC(O)(c1cnnc2ccccc12)C(F)F, C10H8F2N2O2

Rotational constants (GHz): 0.928, 0.416, 0.340

24
OC(O)(c1cnnc2ccccc12)C(F)F C10H8F2N2O2
C 2.08 -0.77 -0.24
C 0.75 -0.65 0.09
H -0.28 -1.46 2.34
C -1.04 -2.26 -0.63
C 0.60 3.01 -0.53
H 1.31 3.75 -0.85
N 2.37 1.46 -0.70
C -0.70 3.31 -0.24
C 0.18 0.64 0.02
H -1.85 -1.55 -0.74
F -1.56 -3.48 -0.32
C -0.04 -1.88 0.48
N 2.87 0.27 -0.62
H 2.58 -1.73 -0.22
O 0.85 -2.93 0.69
C 1.06 1.67 -0.40
H -1.07 4.32 -0.34
H -2.62 2.54 0.41
C -1.59 2.29 0.18
C -1.17 0.99 0.32
H -1.85 0.24 0.67
F -0.38 -2.39 -1.80
O -0.86 -1.67 1.61
H 0.33 -3.73 0.80

### O=C(NC1CCC1)N[C@@H]1SCSC[C@@H]2CCO[C@H]21, C12H20N2O2S2

Rotational constants (GHz): 0.683, 0.194, 0.160

38
O=C(NC1CCC1)N[C@@H]1SCSC[C@@H]2CCO[C@H]21 C12H20N2O2S2
C -0.51 -3.44 -2.16
H -2.55 2.02 1.85
C 1.36 0.67 0.64
C -0.34 2.77 3.02
C -0.81 -1.69 -3.37
H -1.19 -3.31 -1.32
C 1.66 -1.54 -0.50
H -2.17 3.28 0.66
H 0.05 -4.36 -2.03
O -1.01 0.21 0.61
H 3.26 1.95 3.57
N 0.59 -1.26 -1.31
H -0.70 -3.65 -4.33
H -0.19 -0.83 -0.83
H 0.07 0.31 2.32
N 1.77 -0.73 0.63
C 0.29 -2.14 -2.40
H -1.35 1.58 -0.92
C -1.87 2.31 1.05
H -0.91 3.69 3.15
H 1.89 0.86 3.44
C -1.22 -3.17 -3.50
H -2.28 -3.40 -3.57
H -0.53 -1.13 -4.25
H 1.22 -2.36 -2.93
C -0.42 2.31 1.57
C -1.82 1.22 0.01
C 2.30 1.80 3.08
S 1.31 3.21 3.61
H -1.58 -1.13 -2.83
S 2.68 1.71 1.31
O 2.47 -2.43 -0.72
H 1.23 1.02 -0.39
H 0.19 2.97 0.94
H -2.78 0.77 -0.23
C 0.02 0.85 1.37
H 2.66 -0.90 1.08
H -0.78 2.01 3.67

### CO/C(Cc1ccc(OC)cc1)=N/CC(F)(F)F, C12H14F3NO2

Rotational constants (GHz): 0.549, 0.224, 0.179

32
CO/C(Cc1ccc(OC)cc1)=N/CC(F)(F)F C12H14F3NO2
H 0.93 0.60 1.39
H 0.07 3.13 -4.34
C 1.32 -0.28 1.90
C 0.49 1.34 -2.28
C -1.77 0.97 -1.56
H 0.39 4.05 -2.85
C -1.58 -3.00 2.64
H 1.46 -1.99 -0.30
C 0.37 -1.90 -0.28
H 2.17 -0.65 1.32
O -1.07 -2.88 1.31
H 1.24 1.93 -2.80
O -1.32 2.87 -2.82
C 1.87 0.19 3.22
C 0.87 0.16 -1.64
N 0.29 -1.26 2.13
H -1.99 -2.05 2.98
H -2.35 -3.76 2.58
C -0.10 -1.96 1.15
F 2.82 1.11 3.02
C -1.38 -0.20 -0.93
H -0.96 4.52 -3.91
H 1.91 -0.14 -1.68
H -0.04 -2.77 -0.80
F 0.93 0.75 3.99
H -2.80 1.30 -1.54
C -0.84 1.75 -2.24
H -2.12 -0.80 -0.40
F 2.42 -0.81 3.92
H -0.79 -3.29 3.32
C -0.39 3.68 -3.52
C -0.05 -0.62 -0.97